Computed reaction thermochemistry (isolated molecules, 298.15 K, ±0.03 eV)

reaction,type,ΔH (eV)
N#CCOC[N+](=O)[O-] + ClCl (chlorine) → N#CCOC(Cl)[N+](=O)[O-] + Cl (hydrogen chloride),chlorination of a saturated carbon,-1.045
N#CCOC[N+](=O)[O-] + O (water) → NC(=O)COC[N+](=O)[O-],addition of water to the C≡N bond,-0.961
N#CCOC[N+](=O)[O-] + C (methane) → CC#N (acetonitrile) + COC[N+](=O)[O-],exchange of groups with methane,0.002
N#CCOC[N+](=O)[O-] + 3 [H][H] (hydrogen) → N#CCOCN + 2 O (water),reduction of the nitro group with hydrogen,-4.778
N#CCOC[N+](=O)[O-] + C (methane) → C#N (hydrogen cyanide) + CCOC[N+](=O)[O-],exchange of groups with methane,0.106
N#CCOC[N+](=O)[O-] + ClCl (chlorine) → N#CC(Cl)OC[N+](=O)[O-] + Cl (hydrogen chloride),chlorination of a saturated carbon,-1.064
NC(=O)COCC(=O)O + ClCl (chlorine) → NC(=O)COC(Cl)C(=O)O + Cl (hydrogen chloride),chlorination of a saturated carbon,-1.173
NC(=O)COCC(=O)O + CN (methylamine) → CNC(=O)COCC(N)=O + O (water),condensation of the acid with methylamine,-0.372
NC(=O)COCC(=O)O + CO (methanol) → COC(=O)COCC(N)=O + O (water),esterification with methanol,-0.233
NC(=O)COCC(=O)O + ClCl (chlorine) → NC(=O)C(Cl)OCC(=O)O + Cl (hydrogen chloride),chlorination of a saturated carbon,-1.271
NC(=O)COCC(=O)O → COCC(N)=O + O=C=O (carbon dioxide),loss of carbon dioxide,-0.332
NC(=O)COCC(=O)O + O (water) → N (ammonia) + O=C(O)COCC(=O)O,hydrolysis of the C(=O)-N bond,0.149
NC(=O)COCC(=O)O + C (methane) → CCOCC(N)=O + O=CO (formic acid),exchange of groups with methane,0.240
NC(=O)COCC(=O)O + C (methane) → CC(N)=O (acetamide) + COCC(=O)O,exchange of groups with methane,0.237